Calculated bond dissociation enthalpy by substituent (isolated molecules, 298.15 K, ±0.02 eV):

substituent: molecule, product, bond dissociation enthalpy (eV)
- methyl: CCC(=O)N(C)CCOC, CCC(=O)[N]CCOC + [CH3], 3.824
- H: COCCN(C)C(C)=O, COCC[N]C(C)=O + [CH3], 3.842
- acetoxy: COCCN(C)C(=O)COC(C)=O, COCC[N]C(=O)COC(C)=O + [CH3], 3.844
- trimethylsilyl: COCCN(C)C(=O)C[Si](C)(C)C, COCC[N]C(=O)C[Si](C)(C)C + [CH3], 3.862
- propargyl: C#CCCC(=O)N(C)CCOC, C#CCCC(=O)[N]CCOC + [CH3], 3.870
- formyl: COCCN(C)C(=O)CC=O, COCC[N]C(=O)CC=O + [CH3], 3.877